Calculated vibrations of C=C(CO/C=C/[N+](=O)[O-])[Si](C)(C)C, C8H15NO3Si (isolated molecules, harmonic)

Frequencies (harmonic, cm-1): 30, 32, 49, 80, 118, 137, 162, 168, 173, 179, 188, 196, 207, 216, 228, 297, 329, 353, 403, 508, 524, 564, 598, 656, 680, 702, 705, 717, 735, 774, 780, 781, 811, 865, 866, 874, 948, 968, 992, 999, 1014, 1050, 1229, 1254, 1276, 1288, 1289, 1296, 1304, 1336, 1387, 1400, 1452, 1458, 1460, 1465, 1470, 1472, 1480, 1501, 1573, 1651, 1691, 3027, 3029, 3030, 3032, 3109, 3109, 3110, 3110, 3112, 3113, 3117, 3123, 3209, 3224, 3292
Zero-point energy: 587 kJ/mol
Entropy at 298.15 K (vibrations below 60 cm^-1 counted as 60): 537.0 J/(mol K)
Rotational constants (GHz): 1.144, 0.368, 0.364